## Calculated conformers (isolated molecules, atoms numbered as in the SMILES, hydrogens last, machine-learned potential, ±0.1 kcal/mol)

### CC(C)C(=O)CC(=O)C(N)=O

{"conformer": "1", "shape": "C1-C2-C4-O5 22°; C2-C4-C6-C7 -157°; C4-C6-C7-O8 -115°; C6-C7-C9-N10 -173°; C7-C9-N10-H21 1°", "delta_e_kcal_per_mol": 0.00}
{"conformer": "2", "shape": "C1-C2-C4-O5 106°; C2-C4-C6-C7 155°; C4-C6-C7-O8 117°; C6-C7-C9-N10 174°; C7-C9-N10-H21 -179°", "delta_e_kcal_per_mol": 0.63}
{"conformer": "3", "shape": "C1-C2-C4-O5 -90°; C2-C4-C6-C7 78°; C4-C6-C7-O8 -2°; C6-C7-C9-N10 -177°; C7-C9-N10-H21 0°", "delta_e_kcal_per_mol": 1.74}

### CC(C)C(=O)CC(=O)CO

{"conformer": "1", "shape": "C1-C2-C4-O5 -16°; C2-C4-C6-C7 115°; C4-C6-C7-O8 -105°; C6-C7-C9-O10 9°; C7-C9-O10-H22 -65°; hydrogen bond O10-H···O5 1.93 Å", "delta_e_kcal_per_mol": 0.00}
{"conformer": "2", "shape": "C1-C2-C4-O5 -103°; C2-C4-C6-C7 88°; C4-C6-C7-O8 -85°; C6-C7-C9-O10 -175°; C7-C9-O10-H22 -3°; hydrogen bond O10-H···O8 2.05 Å", "delta_e_kcal_per_mol": 0.69}
{"conformer": "3", "shape": "C1-C2-C4-O5 116°; C2-C4-C6-C7 114°; C4-C6-C7-O8 -106°; C6-C7-C9-O10 12°; C7-C9-O10-H22 -66°; hydrogen bond O10-H···O5 1.94 Å", "delta_e_kcal_per_mol": 0.96}
{"conformer": "4", "shape": "C1-C2-C4-O5 95°; C2-C4-C6-C7 -85°; C4-C6-C7-O8 33°; C6-C7-C9-O10 -174°; C7-C9-O10-H22 -7°; hydrogen bond O10-H···O8 2.05 Å", "delta_e_kcal_per_mol": 1.68}